# Bond dissociation enthalpies (calculated, gas phase, 298.15 K, some bonds left out, ±2 kJ/mol)

## C#CCC(O)CBr

bond	radicals formed	bond dissociation enthalpy (kJ/mol)
C-C	[C]#C + [CH2]C(O)CBr	527.4
C-C	C#C[CH2] + O[CH]CBr	305.6
C-O	C#CC[CH]CBr + hydroxyl radical, [OH]	395.0
C-C	C#CC[CH]O + [CH2]Br	368.5
C-Br	C#CCC([CH2])O + bromine atom, [Br]	302.3
C-H	[C]#CCC(O)CBr + hydrogen atom, [H]	558.3
C-H	C#C[CH]C(O)CBr + hydrogen atom, [H]	378.0
C-H	C#CC[C](O)CBr + hydrogen atom, [H]	379.3
O-H	C#CCC([O])CBr + hydrogen atom, [H]	456.6
C-H	C#CCC(O)[CH]Br + hydrogen atom, [H]	422.7

## C#CCC(O)CC

bond	radicals formed	bond dissociation enthalpy (kJ/mol)
C-C	[C]#C + [CH2]C(O)CC	531.4
C-C	C#C[CH2] + CC[CH]O	324.0
C-O	C#CC[CH]CC + hydroxyl radical, [OH]	409.2
C-C	C#CC[CH]O + ethyl radical, [CH2]C	365.4
C-C	C#CCC([CH2])O + methyl radical, [CH3]	380.4
C-H	[C]#CCC(O)CC + hydrogen atom, [H]	556.7
C-H	C#C[CH]C(O)CC + hydrogen atom, [H]	380.2
C-H	C#CC[C](O)CC + hydrogen atom, [H]	397.5
O-H	C#CCC([O])CC + hydrogen atom, [H]	448.6
C-H	C#CCC(O)[CH]C + hydrogen atom, [H]	418.4
C-H	C#CCC(O)C[CH2] + hydrogen atom, [H]	424.3

## C#CCC(O)CC(=O)OO

bond	radicals formed	bond dissociation enthalpy (kJ/mol)
C-C	[C]#C + [CH2]C(O)CC(=O)OO	527.2
C-C	C#C[CH2] + O=C(C[CH]O)OO	316.7
C-O	C#CC[CH]CC(=O)OO + hydroxyl radical, [OH]	409.9
C-C	C#CC[CH]O + [CH2]C(=O)OO	353.3
C-O	C#CCC(O)C[C]=O + [O]O	344.5
O-O	C#CCC(O)CC([O])=O + hydroxyl radical, [OH]	193.7
C-H	[C]#CCC(O)CC(=O)OO + hydrogen atom, [H]	558.6
C-H	C#C[CH]C(O)CC(=O)OO + hydrogen atom, [H]	375.3
C-H	C#CC[C](O)CC(=O)OO + hydrogen atom, [H]	398.4
O-H	C#CCC([O])CC(=O)OO + hydrogen atom, [H]	453.6
C-H	C#CCC(O)[CH]C(=O)OO + hydrogen atom, [H]	402.4
O-H	C#CCC(O)CC(=O)O[O] + hydrogen atom, [H]	404.9

## C#CCC(O)CC(N)=O

bond	radicals formed	bond dissociation enthalpy (kJ/mol)
C-C	[C]#C + [CH2]C(O)CC(N)=O	531.6
C-C	C#C[CH2] + NC(=O)C[CH]O	318.2
C-O	C#CC[CH]CC(N)=O + hydroxyl radical, [OH]	417.0
C-C	C#CC[CH]O + [CH2]C(N)=O	365.3
C-C	C#CCC([CH2])O + N[C]=O	381.2
C-N	C#CCC(O)C[C]=O + amino radical, [NH2]	422.5
C-H	[C]#CCC(O)CC(N)=O + hydrogen atom, [H]	557.1
C-H	C#C[CH]C(O)CC(N)=O + hydrogen atom, [H]	379.4
C-H	C#CC[C](O)CC(N)=O + hydrogen atom, [H]	393.2
O-H	C#CCC([O])CC(N)=O + hydrogen atom, [H]	459.7
C-H	C#CCC(O)[CH]C(N)=O + hydrogen atom, [H]	406.7
N-H	C#CCC(O)CC([NH])=O + hydrogen atom, [H]	474.8

## C#CCC(O)CCO

bond	radicals formed	bond dissociation enthalpy (kJ/mol)
C-C	[C]#C + [CH2]C(O)CCO	533.4
C-C	C#C[CH2] + O[CH]CCO	317.6
C-O	C#CC[CH]CCO + hydroxyl radical, [OH]	411.5
C-C	C#CC[CH]O + [CH2]CO	375.5
C-C	C#CCC([CH2])O + [CH2]O	374.4
C-O	C#CCC(O)C[CH2] + hydroxyl radical, [OH]	400.9
C-H	[C]#CCC(O)CCO + hydrogen atom, [H]	558.7
C-H	C#C[CH]C(O)CCO + hydrogen atom, [H]	381.0
C-H	C#CC[C](O)CCO + hydrogen atom, [H]	394.5
O-H	C#CCC([O])CCO + hydrogen atom, [H]	455.1
C-H	C#CCC(O)[CH]CO + hydrogen atom, [H]	424.1
C-H	C#CCC(O)C[CH]O + hydrogen atom, [H]	391.2
O-H	C#CCC(O)CC[O] + hydrogen atom, [H]	443.7

## C#CCC(O)CF

bond	radicals formed	bond dissociation enthalpy (kJ/mol)
C-C	[C]#C + [CH2]C(O)CF	526.8
C-C	C#C[CH2] + O[CH]CF	318.4
C-O	C#CC[CH]CF + hydroxyl radical, [OH]	409.8
C-C	C#CC[CH]O + [CH2]F	374.0
C-F	C#CCC([CH2])O + fluorine atom, [F]	474.0
C-H	[C]#CCC(O)CF + hydrogen atom, [H]	558.8
C-H	C#C[CH]C(O)CF + hydrogen atom, [H]	377.8
C-H	C#CC[C](O)CF + hydrogen atom, [H]	400.2
O-H	C#CCC([O])CF + hydrogen atom, [H]	456.5
C-H	C#CCC(O)[CH]F + hydrogen atom, [H]	424.7

## C#CCC(O)CN=[N+]=[N-]

bond	radicals formed	bond dissociation enthalpy (kJ/mol)
C-C	[C]#C + [CH2]C(O)CN=[N+]=[N-]	528.7
C-C	C#C[CH2] + [N-]=[N+]=NC[CH]O	321.0
C-O	C#CC[CH]CN=[N+]=[N-] + hydroxyl radical, [OH]	413.6
C-C	C#CC[CH]O + [CH2]N=[N+]=[N-]	333.6
C-N	C#CCC([CH2])O + [N]=[N+]=[N-]	307.3
C-H	[C]#CCC(O)CN=[N+]=[N-] + hydrogen atom, [H]	557.6
C-H	C#C[CH]C(O)CN=[N+]=[N-] + hydrogen atom, [H]	380.3
C-H	C#CC[C](O)CN=[N+]=[N-] + hydrogen atom, [H]	394.7
O-H	C#CCC([O])CN=[N+]=[N-] + hydrogen atom, [H]	452.6
C-H	C#CCC(O)[CH]N=[N+]=[N-] + hydrogen atom, [H]	389.6

## C#CCC(O)CN[N+](=O)[O-]

bond	radicals formed	bond dissociation enthalpy (kJ/mol)
C-C	[C]#C + [CH2]C(O)CN[N+](=O)[O-]	527.9
C-C	C#C[CH2] + O=[N+]([O-])NC[CH]O	320.3
C-O	C#CC[CH]CN[N+](=O)[O-] + hydroxyl radical, [OH]	415.9
C-C	C#CC[CH]O + [CH2]N[N+](=O)[O-]	348.9
C-N	C#CCC([CH2])O + [NH][N+](=O)[O-]	390.2
C-H	[C]#CCC(O)CN[N+](=O)[O-] + hydrogen atom, [H]	558.4
C-H	C#C[CH]C(O)CN[N+](=O)[O-] + hydrogen atom, [H]	379.4
C-H	C#CC[C](O)CN[N+](=O)[O-] + hydrogen atom, [H]	397.9
O-H	C#CCC([O])CN[N+](=O)[O-] + hydrogen atom, [H]	452.8
C-H	C#CCC(O)[CH]N[N+](=O)[O-] + hydrogen atom, [H]	404.6
N-H	C#CCC(O)C[N][N+](=O)[O-] + hydrogen atom, [H]	428.0
N-N	C#CCC(O)C[NH] + O=[N+][O-]	211.2